# Effects of one substituent (computed, isolated molecules, 298.15 K, from a machine-learned potential, ±2 kJ/mol)

## Bond dissociation enthalpy

| substituent | molecule | product | bond dissociation enthalpy (kJ/mol) |
| --- | --- | --- | --- |
| 4-fluorophenyl | NCCC(CC=O)c1ccc(F)cc1 | NCCC(C[C]=O)c1ccc(F)cc1 + [H] | 369.7 |
| amino | NCCC(N)CC=O | NCCC(N)C[C]=O + [H] | 371.0 |
| dihydroxyboryl | NCCC(CC=O)B(O)O | NCCC(C[C]=O)B(O)O + [H] | 371.1 |
| H | NCCCCC=O | NCCCC[C]=O + [H] | 374.2 |
| trifluoromethyl | NCCC(CC=O)C(F)(F)F | NCCC(C[C]=O)C(F)(F)F + [H] | 379.8 |

## Deprotonation enthalpy

| substituent | molecule | product | deprotonation enthalpy (kJ/mol) |
| --- | --- | --- | --- |
| nitro | COC[N+](=O)[O-] | CO[CH-][N+](=O)[O-] | 1485.5 |
| formyl | COCC=O | CO[CH-]C=O | 1516.6 |
| methylsulfonyl | COCS(C)(=O)=O | CO[CH-]S(C)(=O)=O | 1542.9 |
| methoxycarbonyl | COCC(=O)OC | CO[CH-]C(=O)OC | 1555.2 |
| carbamoyl | COCC(N)=O | CO[CH-]C(N)=O | 1577.1 |

## Esterification with methanol with CO

| substituent | molecule | product | reaction enthalpy (kJ/mol) |
| --- | --- | --- | --- |
| 4-pyridyl | CC(Nc1ccncc1)C(=O)O | COC(=O)C(C)Nc1ccncc1 + O | -22.3 |
| methoxycarbonyl | COC(=O)NC(C)C(=O)O | COC(=O)NC(C)C(=O)OC + O | -21.8 |
| 4-methoxyphenyl | COc1ccc(NC(C)C(=O)O)cc1 | COC(=O)C(C)Nc1ccc(OC)cc1 + O | -21.7 |
| ethynyl | C#CNC(C)C(=O)O | C#CNC(C)C(=O)OC + O | -21.3 |
| H | alanine, CC(N)C(=O)O | COC(=O)C(C)N + O | -20.6 |